## Conformers (calculated, isolated molecules, atoms numbered as in the SMILES, hydrogens last, ±0.1 kcal/mol)

### C=CCOCC#N

conformer,shape,relative energy (kcal/mol)
1,C1-C2-C3-O4 119°; C2-C3-O4-C5 -65°; C3-O4-C5-C6 -63°,0.00
2,C1-C2-C3-O4 -1°; C2-C3-O4-C5 -178°; C3-O4-C5-C6 -66°,1.00
3,C1-C2-C3-O4 -124°; C2-C3-O4-C5 -175°; C3-O4-C5-C6 -66°,1.02
4,C1-C2-C3-O4 -124°; C2-C3-O4-C5 -179°; C3-O4-C5-C6 66°,1.05
5,C1-C2-C3-O4 -11°; C2-C3-O4-C5 -78°; C3-O4-C5-C6 -69°,1.07

14
C=CCOCC#N conformer 1, 0.00 kcal/mol
C 2.0006 0.3647 0.2509
C 1.2549 -0.3565 -0.5846
C 0.0703 -1.1535 -0.1410
O -1.1400 -0.7215 -0.7665
C -1.5125 0.5830 -0.4119
C -1.7911 0.7112 1.0332
N -1.9767 0.8001 2.1707
H 2.8593 0.9213 -0.0950
H 1.7714 0.4063 1.3082
H 1.4877 -0.3833 -1.6428
H -0.0332 -1.1062 0.9471
H 0.1679 -2.1961 -0.4348
H -2.4172 0.8167 -0.9663
H -0.7414 1.3138 -0.6672

14
C=CCOCC#N conformer 2, 1.00 kcal/mol
C 0.1972 -1.0433 -2.2091
C 0.9197 -0.1593 -1.5272
C 0.5368 0.4154 -0.2054
O -0.7210 -0.0932 0.2007
C -1.1491 0.4466 1.4171
C -0.2944 0.0359 2.5506
N 0.3901 -0.2775 3.4277
H 0.5416 -1.4186 -3.1610
H -0.7447 -1.4072 -1.8279
H 1.8655 0.1960 -1.9181
H 0.4863 1.5097 -0.2728
H 1.2994 0.1697 0.5429
H -2.1588 0.0852 1.5941
H -1.1687 1.5405 1.3886

14
C=CCOCC#N conformer 3, 1.02 kcal/mol
C 0.7270 -1.8204 1.7589
C -0.2472 -1.3999 0.9562
C -0.0185 -0.4601 -0.1759
O -0.8815 0.6617 -0.0052
C -0.8174 1.5542 -1.0800
C 0.5035 2.2080 -1.1908
N 1.5475 2.6975 -1.2721
H 1.7439 -1.4731 1.6344
H 0.5338 -2.5211 2.5575
H -1.2645 -1.7439 1.0957
H -0.2530 -0.9424 -1.1331
H 1.0255 -0.1350 -0.2018
H -1.0277 1.0558 -2.0318
H -1.5715 2.3187 -0.9121

14
C=CCOCC#N conformer 4, 1.05 kcal/mol
C 2.5917 0.6356 0.4935
C 1.3374 0.4434 0.8935
C 0.3040 -0.2178 0.0500
O -0.8015 0.6735 -0.0765
C -1.8431 0.1321 -0.8371
C -2.4768 -1.0305 -0.1804
N -2.9532 -1.9452 0.3416
H 3.3242 1.0953 1.1400
H 2.9179 0.3314 -0.4921
H 1.0179 0.7580 1.8791
H -0.0357 -1.1490 0.5168
H 0.7070 -0.4543 -0.9405
H -1.4991 -0.1834 -1.8270
H -2.5907 0.9112 -0.9609

### C=CCOCC(C)(C)C

conformer,shape,relative energy (kcal/mol)
1,C1-C2-C3-O4 0°; C2-C3-O4-C5 179°; C3-O4-C5-C6 -179°; O4-C5-C6-C7 179°,0.00
2,C1-C2-C3-O4 -124°; C2-C3-O4-C5 69°; C3-O4-C5-C6 175°; O4-C5-C6-C7 -179°,0.19
3,C1-C2-C3-O4 -127°; C2-C3-O4-C5 -179°; C3-O4-C5-C6 179°; O4-C5-C6-C7 60°,0.37
4,C1-C2-C3-O4 -8°; C2-C3-O4-C5 -82°; C3-O4-C5-C6 -180°; O4-C5-C6-C7 60°,0.43

### C=CCOCC(N)=O

conformer,shape,relative energy (kcal/mol)
1,C1-C2-C3-O4 -124°; C2-C3-O4-C5 70°; C3-O4-C5-C6 178°; O4-C5-C6-N7 1°; C5-C6-N7-H16 -179°,0.00
2,C1-C2-C3-O4 -125°; C2-C3-O4-C5 -178°; C3-O4-C5-C6 179°; O4-C5-C6-N7 1°; C5-C6-N7-H16 180°,0.27
3,C1-C2-C3-O4 1°; C2-C3-O4-C5 172°; C3-O4-C5-C6 -82°; O4-C5-C6-N7 -14°; C5-C6-N7-H16 -175°,0.35
4,C1-C2-C3-O4 121°; C2-C3-O4-C5 -73°; C3-O4-C5-C6 -84°; O4-C5-C6-N7 -14°; C5-C6-N7-H16 -173°,0.40

17
C=CCOCC(N)=O conformer 1, 0.00 kcal/mol
C -1.9392 -1.4407 1.5964
C -1.6476 -0.2297 1.1268
C -1.4305 0.0623 -0.3246
O -0.1644 0.6551 -0.5763
C 0.9063 -0.2433 -0.3776
C 2.2306 0.4189 -0.6986
N 2.1515 1.7102 -1.0807
O 3.2683 -0.2071 -0.6009
H -2.0234 -2.2908 0.9318
H -2.1087 -1.6147 2.6489
H -1.5564 0.6135 1.8019
H -2.1599 0.7877 -0.6818
H -1.5380 -0.8555 -0.9127
H 0.9528 -0.5946 0.6556
H 0.8079 -1.1184 -1.0271
H 2.9956 2.1949 -1.3201
H 1.2553 2.1523 -1.1611

17
C=CCOCC(N)=O conformer 2, 0.27 kcal/mol
C -3.0066 -0.1704 1.1815
C -1.7008 0.0011 1.3707
C -0.8334 0.7773 0.4404
O 0.2444 -0.0485 0.0308
C 1.1331 0.6350 -0.8223
C 2.2845 -0.2591 -1.2366
N 2.2423 -1.5134 -0.7431
O 3.1605 0.1667 -1.9640
H -3.5048 0.2409 0.3136
H -3.6108 -0.7209 1.8871
H -1.2102 -0.4218 2.2390
H -1.4075 1.1092 -0.4310
H -0.4314 1.6668 0.9406
H 1.5573 1.5157 -0.3307
H 0.6285 0.9676 -1.7344
H 2.9751 -2.1526 -0.9866
H 1.4800 -1.7936 -0.1551

17
C=CCOCC(N)=O conformer 3, 0.35 kcal/mol
C 1.7018 1.2523 1.6823
C 1.9612 0.2671 0.8264
C 0.9330 -0.6363 0.2327
O -0.3565 -0.2792 0.6908
C -1.3727 -0.9821 0.0133
C -1.7440 -0.3781 -1.3349
N -1.2834 0.8777 -1.5352
O -2.4199 -0.9967 -2.1329
H 0.6940 1.4507 2.0150
H 2.4985 1.8681 2.0719
H 2.9790 0.0718 0.5101
H 0.9790 -0.5734 -0.8616
H 1.1446 -1.6775 0.5041
H -2.2626 -0.9508 0.6402
H -1.1078 -2.0284 -0.1512
H -1.5526 1.3625 -2.3705
H -0.7917 1.3523 -0.8006

17
C=CCOCC(N)=O conformer 4, 0.40 kcal/mol
C 2.6439 -0.0980 0.3984
C 1.7193 0.7991 0.7348
C 0.5241 1.1065 -0.1088
O -0.6968 0.8680 0.5922
C -0.9731 -0.5088 0.7413
C -1.6554 -1.1299 -0.4696
N -2.1571 -0.2387 -1.3564
O -1.7379 -2.3359 -0.5926
H 2.5677 -0.6596 -0.5239
H 3.5010 -0.2897 1.0272
H 1.7994 1.3463 1.6666
H 0.5527 0.5243 -1.0355
H 0.4996 2.1642 -0.3683
H -0.0737 -1.0887 0.9522
H -1.6507 -0.6142 1.5874
H -2.7122 -0.5824 -2.1177
H -2.1509 0.7378 -1.1276

### C=CCOCCC

conformer,shape,relative energy (kcal/mol)
1,C1-C2-C3-O4 -125°; C2-C3-O4-C5 70°; C3-O4-C5-C6 177°; O4-C5-C6-C7 -63°,0.00
2,C1-C2-C3-O4 -123°; C2-C3-O4-C5 75°; C3-O4-C5-C6 -174°; O4-C5-C6-C7 67°,0.06
3,C1-C2-C3-O4 -125°; C2-C3-O4-C5 70°; C3-O4-C5-C6 179°; O4-C5-C6-C7 -180°,0.14
4,C1-C2-C3-O4 -126°; C2-C3-O4-C5 -178°; C3-O4-C5-C6 -179°; O4-C5-C6-C7 62°,0.17
5,C1-C2-C3-O4 -126°; C2-C3-O4-C5 -178°; C3-O4-C5-C6 179°; O4-C5-C6-C7 -64°,0.19

19
C=CCOCCC conformer 1, 0.00 kcal/mol
C 1.2603 2.3271 1.8831
C 1.3776 1.8511 0.6453
C 0.2167 1.6303 -0.2750
O 0.1534 0.3062 -0.7690
C -0.1972 -0.6349 0.2294
C -0.3007 -1.9987 -0.4151
C -1.4007 -2.0727 -1.4633
H 0.2901 2.5702 2.2970
H 2.1237 2.4942 2.5107
H 2.3542 1.6018 0.2459
H 0.3123 2.2629 -1.1572
H -0.7173 1.8920 0.2368
H 0.5522 -0.6399 1.0265
H -1.1588 -0.3488 0.6775
H 0.6641 -2.2418 -0.8627
H -0.4809 -2.7314 0.3742
H -1.2300 -1.3414 -2.2501
H -2.3738 -1.8651 -1.0163
H -1.4453 -3.0611 -1.9180

19
C=CCOCCC conformer 2, 0.06 kcal/mol
C -2.1432 0.7917 1.9406
C -1.9877 0.4454 0.6644
C -1.5506 -0.9133 0.2111
O -0.3839 -0.8614 -0.5896
C 0.7855 -0.6095 0.1689
C 1.9443 -0.4263 -0.7849
C 1.8158 0.8398 -1.6189
H -2.4759 1.7803 2.2212
H -1.9485 0.0867 2.7391
H -2.1763 1.1669 -0.1225
H -2.3169 -1.3627 -0.4199
H -1.3930 -1.5663 1.0777
H 0.9665 -1.4528 0.8461
H 0.6534 0.2899 0.7812
H 2.8651 -0.3988 -0.1988
H 2.0017 -1.3028 -1.4321
H 0.8969 0.8247 -2.2014
H 1.7929 1.7210 -0.9766
H 2.6540 0.9475 -2.3055

19
C=CCOCCC conformer 3, 0.14 kcal/mol
C 1.5558 1.5303 2.2196
C 0.3126 1.0618 2.1322
C -0.0203 -0.3856 1.9388
O -0.8393 -0.6112 0.8070
C -0.1554 -0.4018 -0.4131
C -1.1046 -0.6859 -1.5536
C -0.4270 -0.4877 -2.9016
H 2.4078 0.8671 2.1415
H 1.7564 2.5799 2.3782
H -0.5314 1.7385 2.2026
H -0.5948 -0.7549 2.7880
H 0.9034 -0.9722 1.8661
H 0.2141 0.6278 -0.4748
H 0.7168 -1.0674 -0.4663
H -1.4745 -1.7071 -1.4575
H -1.9663 -0.0242 -1.4606
H 0.4301 -1.1523 -3.0120
H -0.0699 0.5363 -3.0132
H -1.1132 -0.6916 -3.7214

19
C=CCOCCC conformer 4, 0.17 kcal/mol
C 0.9346 -3.2340 0.9441
C 0.9697 -1.9438 1.2676
C -0.1928 -1.0239 1.1089
O 0.2124 0.0944 0.3474
C -0.8357 1.0290 0.1903
C -0.3361 2.1848 -0.6467
C 0.0730 1.7554 -2.0479
H 1.7894 -3.8766 1.0953
H 0.0444 -3.6807 0.5209
H 1.8711 -1.5059 1.6788
H -0.5476 -0.6863 2.0922
H -1.0227 -1.5443 0.6159
H -1.6907 0.5450 -0.3008
H -1.1706 1.3779 1.1748
H -1.1294 2.9333 -0.6963
H 0.5079 2.6458 -0.1317
H -0.7691 1.3052 -2.5748
H 0.8726 1.0196 -2.0039
H 0.4195 2.6051 -2.6340

### C=CCOCCF

conformer,shape,relative energy (kcal/mol)
1,C1-C2-C3-O4 126°; C2-C3-O4-C5 -71°; C3-O4-C5-C6 174°; O4-C5-C6-F7 -72°,0.00
2,C1-C2-C3-O4 0°; C2-C3-O4-C5 177°; C3-O4-C5-C6 176°; O4-C5-C6-F7 -72°,0.09
3,C1-C2-C3-O4 123°; C2-C3-O4-C5 -71°; C3-O4-C5-C6 -89°; O4-C5-C6-F7 72°,0.15
4,C1-C2-C3-O4 128°; C2-C3-O4-C5 178°; C3-O4-C5-C6 -174°; O4-C5-C6-F7 72°,0.30
5,C1-C2-C3-O4 -2°; C2-C3-O4-C5 168°; C3-O4-C5-C6 77°; O4-C5-C6-F7 -75°,0.39

16
C=CCOCCF conformer 1, 0.00 kcal/mol
C 0.7246 2.0257 -1.5108
C 0.3838 1.7253 -0.2594
C -0.9074 1.0662 0.1152
O -0.7123 -0.1050 0.8893
C -0.1642 -1.1659 0.1420
C 0.1308 -2.3055 1.0719
F 1.2275 -2.0082 1.8636
H 1.6581 2.5184 -1.7406
H 0.0681 1.7928 -2.3395
H 1.0536 1.9532 0.5617
H -1.4872 0.8377 -0.7871
H -1.5015 1.7274 0.7445
H 0.7557 -0.8608 -0.3650
H -0.8790 -1.5047 -0.6196
H -0.7156 -2.4917 1.7311
H 0.3650 -3.2049 0.5027

16
C=CCOCCF conformer 2, 0.09 kcal/mol
C 1.9301 1.8127 -0.2729
C 2.1611 0.5032 -0.2969
C 1.1090 -0.5455 -0.1543
O -0.1568 0.0451 0.0076
C -1.1805 -0.9154 0.0748
C -2.4804 -0.2207 0.3563
F -2.5155 0.2229 1.6668
H 2.7397 2.5182 -0.3857
H 0.9304 2.1969 -0.1387
H 3.1682 0.1257 -0.4292
H 1.3376 -1.1872 0.7070
H 1.1130 -1.1927 -1.0424
H -1.2663 -1.4542 -0.8779
H -0.9789 -1.6468 0.8654
H -3.3143 -0.9075 0.2134
H -2.5964 0.6455 -0.2932

16
C=CCOCCF conformer 3, 0.15 kcal/mol
C 2.0302 -0.5305 1.3095
C 1.0234 -1.2699 0.8474
C -0.4054 -0.8273 0.8753
O -0.9836 -0.8207 -0.4290
C -0.5039 0.2084 -1.2677
C -1.2979 1.4814 -1.1416
F -1.0323 2.1092 0.0717
H 3.0509 -0.8843 1.2871
H 1.8510 0.4504 1.7306
H 1.2132 -2.2464 0.4169
H -1.0099 -1.5351 1.4408
H -0.4908 0.1542 1.3445
H 0.5541 0.4108 -1.0805
H -0.6052 -0.1494 -2.2935
H -1.0280 2.1772 -1.9367
H -2.3658 1.2722 -1.1748

16
C=CCOCCF conformer 4, 0.30 kcal/mol
C -0.8990 -2.8782 -0.8859
C -1.1726 -1.6171 -0.5616
C -0.3504 -0.8161 0.3891
O 0.0023 0.4033 -0.2354
C 0.7389 1.2372 0.6232
C 0.9621 2.5588 -0.0508
F -0.2169 3.2830 -0.0945
H -1.5332 -3.4381 -1.5572
H -0.0330 -3.3847 -0.4805
H -2.0363 -1.1144 -0.9789
H 0.5479 -1.3734 0.6802
H -0.9235 -0.6017 1.3004
H 0.2031 1.3944 1.5665
H 1.7144 0.7895 0.8545
H 1.6934 3.1453 0.5051
H 1.3031 2.4123 -1.0743

### C=CCOCCN

conformer,shape,relative energy (kcal/mol)
1,C1-C2-C3-O4 -124°; C2-C3-O4-C5 70°; C3-O4-C5-C6 173°; O4-C5-C6-N7 -64°; C5-C6-N7-H17 59°,0.00
2,C1-C2-C3-O4 5°; C2-C3-O4-C5 81°; C3-O4-C5-C6 -174°; O4-C5-C6-N7 62°; C5-C6-N7-H17 179°,0.13
3,C1-C2-C3-O4 -1°; C2-C3-O4-C5 -179°; C3-O4-C5-C6 177°; O4-C5-C6-N7 -61°; C5-C6-N7-H17 -63°,0.21
4,C1-C2-C3-O4 126°; C2-C3-O4-C5 176°; C3-O4-C5-C6 176°; O4-C5-C6-N7 -64°; C5-C6-N7-H17 177°,0.22
5,C1-C2-C3-O4 -125°; C2-C3-O4-C5 -178°; C3-O4-C5-C6 177°; O4-C5-C6-N7 -65°; C5-C6-N7-H17 61°,0.27

18
C=CCOCCN conformer 1, 0.00 kcal/mol
C 1.6607 2.2008 -1.3278
C 1.7454 0.9097 -1.0143
C 0.6982 -0.1012 -1.3672
O 0.2106 -0.7961 -0.2341
C -0.5676 0.0256 0.6197
C -1.1611 -0.8618 1.6833
N -2.0666 -1.8251 1.0665
H 2.4439 2.8994 -1.0712
H 0.8020 2.5894 -1.8601
H 2.6057 0.5340 -0.4719
H 1.1175 -0.8676 -2.0184
H -0.1280 0.3876 -1.8963
H 0.0511 0.8067 1.0712
H -1.3678 0.5013 0.0417
H -1.7285 -0.2383 2.3749
H -0.3399 -1.3222 2.2442
H -1.5455 -2.3792 0.3992
H -2.4301 -2.4632 1.7606

18
C=CCOCCN conformer 2, 0.13 kcal/mol
C 1.5102 0.7705 1.5223
C 2.0865 -0.2041 0.8235
C 1.3542 -1.2036 -0.0238
O -0.0324 -0.9774 -0.1183
C -0.3692 0.0094 -1.0793
C -1.8514 0.2587 -0.9656
N -2.1542 0.7807 0.3640
H 2.1035 1.4447 2.1222
H 0.4395 0.9191 1.5027
H 3.1639 -0.3289 0.8522
H 1.4756 -2.1988 0.4074
H 1.8005 -1.2339 -1.0260
H 0.1789 0.9347 -0.8855
H -0.1159 -0.3511 -2.0827
H -2.1337 1.0058 -1.7078
H -2.3814 -0.6698 -1.2050
H -3.1426 0.9732 0.4496
H -1.9320 0.0709 1.0500

18
C=CCOCCN conformer 3, 0.21 kcal/mol
C -0.1212 -2.4332 1.4088
C -0.6054 -1.3444 1.9996
C -0.7263 -0.0065 1.3490
O -0.2469 -0.0509 0.0293
C -0.3176 1.2079 -0.6058
C 0.2788 1.0665 -1.9906
N 1.6754 0.6569 -2.0225
H -0.0628 -3.3710 1.9407
H 0.2195 -2.4040 0.3848
H -0.9479 -1.3868 3.0270
H -0.1633 0.7372 1.9295
H -1.7768 0.3150 1.3595
H -1.3610 1.5413 -0.6698
H 0.2418 1.9511 -0.0222
H -0.3050 0.3304 -2.5439
H 0.1788 2.0172 -2.5154
H 2.2550 1.3602 -1.5827
H 1.7850 -0.1870 -1.4753

18
C=CCOCCN conformer 4, 0.22 kcal/mol
C 0.1207 1.6700 -2.9110
C -0.6396 1.1424 -1.9547
C -0.3487 -0.1624 -1.2952
O -0.3110 0.0364 0.1036
C -0.1314 -1.1774 0.8074
C -0.0142 -0.8417 2.2719
N 1.1870 -0.0440 2.4903
H 1.0194 1.1717 -3.2501
H -0.1354 2.6081 -3.3809
H -1.5312 1.6561 -1.6162
H -1.1333 -0.8920 -1.5360
H 0.6055 -0.5671 -1.6508
H 0.7829 -1.6756 0.4666
H -0.9841 -1.8433 0.6304
H 0.0731 -1.7713 2.8353
H -0.9398 -0.3454 2.5848
H 1.2605 0.2302 3.4600
H 1.1197 0.8053 1.9444